One bond to hydrogen stretched or pressed: calculated positions (Å) and forces (eV/Å, ±0.009); atoms in the order of the SMILES, hydrogens last

| molecule | bond | relaxed length (Å) | length (Å) | force on H, away from its neighbour (eV/Å) | energy above the relaxed shape (eV) |
| --- | --- | --- | --- | --- | --- |
| CC(=O)C1C=CC=CC=C1 | C8–H18 | 1.083 | 1.191 | -2.749 | 0.166 |
| C=C[C@H](OC/C=C\S(C)(=O)=O)c1ccc(F)cc1 | C17–H32 | 1.080 | 0.950 | 6.723 | 0.383 |
| C=C[C@H](COC)OC(C)=O | C1–H11 | 1.082 | 1.299 | -4.170 | 0.552 |

CC(=O)C1C=CC=CC=C1

C1: at (-0.438, -2.735, 0.973); force (-0.026, 0.010, 0.003)
C2: at (-1.018, -1.747, -0.006); force (-0.019, -0.022, -0.020)
O3: at (-2.044, -1.966, -0.610); force (0.029, 0.010, 0.025)
C4: at (-0.235, -0.459, -0.180); force (-0.035, 0.005, 0.008)
C5: at (-0.414, 0.431, 1.024); force (0.023, 0.018, -0.008)
C6: at (0.399, 1.486, 1.221); force (-0.034, -0.020, 0.003)
C7: at (1.382, 1.953, 0.270); force (0.109, 0.083, -0.053)
C8: at (1.252, 1.902, -1.082); force (1.745, 1.196, -1.367)
C9: at (0.119, 1.364, -1.802); force (0.048, 0.048, -0.084)
C10: at (-0.636, 0.332, -1.384); force (0.056, 0.000, 0.042)
H11: at (-0.077, -2.230, 1.868); force (-0.003, -0.004, -0.009)
H12: at (0.420, -3.220, 0.506); force (0.009, -0.002, 0.003)
H13: at (-1.179, -3.486, 1.230); force (0.012, 0.005, -0.006)
H14: at (0.832, -0.705, -0.248); force (0.010, -0.004, -0.007)
H15: at (-1.210, 0.217, 1.726); force (-0.006, -0.008, 0.011)
H16: at (0.299, 2.053, 2.139); force (0.002, -0.005, -0.018)
H17: at (2.221, 2.509, 0.669); force (-0.006, -0.007, 0.002)
H18: at (2.075, 2.472, -1.728); force (-1.902, -1.314, 1.488)
H19: at (-0.137, 1.849, -2.736); force (-0.003, 0.009, -0.004)
H20: at (-1.532, 0.033, -1.911); force (-0.011, 0.004, -0.011)

C=C[C@H](OC/C=C\S(C)(=O)=O)c1ccc(F)cc1

C1: at (0.086, -0.591, 2.821); force (-0.021, 0.008, 0.006)
C2: at (0.800, -0.981, 1.767); force (-0.010, 0.013, -0.016)
C3: at (0.543, -0.563, 0.350); force (0.016, 0.018, 0.012)
O4: at (-0.435, 0.468, 0.359); force (-0.013, 0.004, -0.007)
C5: at (-0.723, 0.950, -0.946); force (-0.004, -0.010, 0.012)
C6: at (-1.291, 2.335, -0.820); force (0.004, 0.021, 0.004)
C7: at (-0.655, 3.403, -0.335); force (-0.010, -0.030, -0.008)
S8: at (1.029, 3.443, 0.189); force (-0.019, -0.022, 0.018)
C9: at (0.950, 3.063, 1.908); force (0.021, -0.004, -0.013)
O10: at (1.451, 4.805, 0.049); force (0.018, 0.032, -0.004)
O11: at (1.766, 2.398, -0.464); force (-0.006, 0.000, -0.005)
C12: at (0.108, -1.746, -0.489); force (-0.006, -0.004, -0.001)
C13: at (0.855, -2.156, -1.588); force (-0.048, -0.018, 0.027)
C14: at (0.443, -3.232, -2.371); force (0.011, -0.021, -0.040)
C15: at (-0.732, -3.873, -2.035); force (0.105, 0.108, 0.034)
F16: at (-1.147, -4.906, -2.786); force (-0.011, -0.007, 0.006)
C17: at (-1.505, -3.489, -0.950); force (5.509, 3.175, -1.408)
C18: at (-1.071, -2.424, -0.175); force (0.093, 0.039, -0.049)
H19: at (0.322, -0.954, 3.810); force (0.001, 0.004, 0.001)
H20: at (-0.747, 0.089, 2.711); force (0.017, -0.013, 0.000)
H21: at (1.622, -1.675, 1.889); force (0.013, -0.011, 0.003)
H22: at (1.468, -0.154, -0.077); force (-0.005, -0.006, 0.003)
H23: at (-1.443, 0.293, -1.437); force (0.000, 0.005, -0.001)
H24: at (0.189, 0.978, -1.544); force (0.013, 0.002, -0.004)
H25: at (-2.314, 2.480, -1.146); force (0.002, 0.003, 0.001)
H26: at (-1.133, 4.371, -0.265); force (0.004, 0.001, 0.000)
H27: at (1.974, 3.133, 2.271); force (-0.001, -0.003, -0.003)
H28: at (0.562, 2.056, 2.021); force (-0.003, -0.001, 0.001)
H29: at (0.324, 3.801, 2.401); force (-0.013, 0.007, 0.005)
H30: at (1.765, -1.629, -1.841); force (0.027, 0.012, -0.010)
H31: at (1.011, -3.564, -3.227); force (-0.001, 0.009, 0.010)
H32: at (-2.307, -3.959, -0.754); force (-5.680, -3.306, 1.419)
H33: at (-1.652, -2.107, 0.681); force (-0.006, -0.005, 0.005)

C=C[C@H](COC)OC(C)=O

C1: at (2.970, -1.119, 0.047); force (1.078, 3.468, 0.553)
C2: at (1.677, -1.419, -0.051); force (0.078, 0.360, 0.051)
C3: at (0.590, -0.410, 0.112); force (-0.052, -0.010, -0.022)
C4: at (-0.226, -0.685, 1.370); force (-0.020, -0.004, 0.012)
O5: at (-1.318, 0.184, 1.528); force (0.003, -0.020, -0.004)
C6: at (-0.942, 1.463, 2.001); force (-0.002, 0.017, -0.023)
O7: at (-0.297, -0.537, -1.016); force (-0.005, -0.012, 0.008)
C8: at (-0.788, 0.606, -1.535); force (0.021, 0.011, 0.008)
C9: at (-1.775, 0.304, -2.621); force (0.009, 0.022, -0.041)
O10: at (-0.458, 1.708, -1.180); force (-0.010, -0.007, -0.010)
H11: at (3.365, 0.102, 0.246); force (-1.285, -3.917, -0.627)
H12: at (3.732, -1.880, -0.038); force (0.109, 0.164, 0.026)
H13: at (1.361, -2.440, -0.231); force (0.049, -0.036, 0.003)
H14: at (0.997, 0.599, 0.122); force (0.029, -0.019, 0.007)
H15: at (-0.638, -1.692, 1.304); force (0.004, 0.010, 0.002)
H16: at (0.443, -0.637, 2.237); force (0.005, -0.003, -0.003)
H17: at (-0.342, 2.003, 1.268); force (0.001, 0.003, 0.009)
H18: at (-1.860, 2.017, 2.175); force (-0.003, -0.012, 0.001)
H19: at (-0.390, 1.377, 2.941); force (0.009, 0.002, 0.015)
H20: at (-2.585, -0.298, -2.218); force (-0.019, -0.005, 0.014)
H21: at (-2.160, 1.233, -3.027); force (0.008, -0.020, 0.010)
H22: at (-1.289, -0.275, -3.404); force (-0.007, 0.006, 0.011)